Bond dissociation enthalpies, computed (gas phase, 298.15 K, from a machine-learned potential, ±2 kJ/mol)

NC1CNc2c(ccc3nocc23)C1O:

bond	radicals formed	bond dissociation enthalpy (kJ/mol)
C-N	[NH2] + OC1[CH]CNc2c1ccc1nocc21	379
C-O	NC1[CH]c2ccc3nocc3c2NC1 + [OH]	339
N-H	[NH]C1CNc2c(ccc3nocc23)C1O + [H]	428
C-H	N[C]1CNc2c(ccc3nocc23)C1O + [H]	389
C-H	NC1[CH]Nc2c(ccc3nocc23)C1O + [H]	382
N-H	NC1C[N]c2c(ccc3nocc23)C1O + [H]	342
C-H	NC1CNc2c([c]cc3nocc23)C1O + [H]	475
C-H	NC1CNc2c(c[c]c3nocc23)C1O + [H]	483
C-H	NC1CNc2c(ccc3no[c]c23)C1O + [H]	489
C-H	NC1CNc2c(ccc3nocc23)[C]1O + [H]	333
O-H	NC1CNc2c(ccc3nocc23)C1[O] + [H]	439

CC(C)(C)CNCc1ccccc1:

bond	radicals formed	bond dissociation enthalpy (kJ/mol)
C-C	[CH3] + C[C](C)CNCc1ccccc1	367
C-C	C[C](C)C + [CH2]NCc1ccccc1	334
C-N	[CH2]C(C)(C)C + [NH]Cc1ccccc1	352
C-N	CC(C)(C)C[NH] + [CH2]c1ccccc1	293
C-C	[CH2]NCC(C)(C)C + [c]1ccccc1	399
C-H	[CH2]C(C)(C)CNCc1ccccc1 + [H]	426
C-H	CC(C)(C)[CH]NCc1ccccc1 + [H]	388
N-H	CC(C)(C)C[N]Cc1ccccc1 + [H]	393
C-H	CC(C)(C)CN[CH]c1ccccc1 + [H]	335
C-H	CC(C)(C)CNCc1[c]cccc1 + [H]	471
C-H	CC(C)(C)CNCc1c[c]ccc1 + [H]	470
C-H	CC(C)(C)CNCc1cc[c]cc1 + [H]	472

O=CC1=CC1:

bond	radicals formed	bond dissociation enthalpy (kJ/mol)
C-C	[CH]=O + [C]1=CC1	390
C-H	O=[C]C1=CC1 + [H]	352
C-H	O=CC1=[C]C1 + [H]	456
C-H	O=CC1=C[CH]1 + [H]	374

COC1CCO1:

bond	radicals formed	bond dissociation enthalpy (kJ/mol)
C-O	[CH3] + [O]C1CCO1	343
C-O	C[O] + [CH]1CCO1	384
C-H	[CH2]OC1CCO1 + [H]	408
C-H	CO[C]1CCO1 + [H]	402
C-H	COC1[CH]CO1 + [H]	432
C-H	COC1C[CH]O1 + [H]	404

O=[N+]([O-])CCC(Br)OC(F)(F)F:

bond	radicals formed	bond dissociation enthalpy (kJ/mol)
C-C	[CH2][N+](=O)[O-] + [CH2]C(Br)OC(F)(F)F	372
C-C	[CH2]C[N+](=O)[O-] + FC(F)(F)O[CH]Br	387
C-Br	O=[N+]([O-])CC[CH]OC(F)(F)F + [Br]	282
C-O	O=[N+]([O-])CC[CH]Br + [O]C(F)(F)F	398
C-O	[O]C(Br)CC[N+](=O)[O-] + F[C](F)F	418
C-F	O=[N+]([O-])CCC(Br)O[C](F)F + [F]	534
C-H	O=[N+]([O-])[CH]CC(Br)OC(F)(F)F + [H]	408
C-H	O=[N+]([O-])C[CH]C(Br)OC(F)(F)F + [H]	417
C-H	O=[N+]([O-])CC[C](Br)OC(F)(F)F + [H]	418
C-N	O=[N+][O-] + [CH2]CC(Br)OC(F)(F)F	253

CSC(B(O)O)C(C)(CBr)C1(C)COc2nsnc21:

bond	radicals formed	bond dissociation enthalpy (kJ/mol)
C-S	[CH3] + CC1(C(C)(CBr)C([S])B(O)O)COc2nsnc21	301
C-S	C[S] + CC([CH]B(O)O)(CBr)C1(C)COc2nsnc21	280
C-B	CS[CH]C(C)(CBr)C1(C)COc2nsnc21 + O[B]O	378
B-O	CSC([B]O)C(C)(CBr)C1(C)COc2nsnc21 + [OH]	613
C-C	CS[CH]B(O)O + C[C](CBr)C1(C)COc2nsnc21	262
C-C	CSC(B(O)O)[C](CBr)C1(C)COc2nsnc21 + [CH3]	336
C-C	CSC(B(O)O)[C](C)C1(C)COc2nsnc21 + [CH2]Br	334
C-Br	[CH2]C(C)(C(SC)B(O)O)C1(C)COc2nsnc21 + [Br]	286
C-C	CSC(B(O)O)[C](C)CBr + C[C]1COc2nsnc21	245
C-C	CSC(B(O)O)C(C)(CBr)[C]1COc2nsnc21 + [CH3]	279
C-H	[CH2]SC(B(O)O)C(C)(CBr)C1(C)COc2nsnc21 + [H]	393
C-H	CS[C](B(O)O)C(C)(CBr)C1(C)COc2nsnc21 + [H]	376
O-H	CSC(B([O])O)C(C)(CBr)C1(C)COc2nsnc21 + [H]	460
C-H	[CH2]C(CBr)(C(SC)B(O)O)C1(C)COc2nsnc21 + [H]	425
C-H	CSC(B(O)O)C(C)([CH]Br)C1(C)COc2nsnc21 + [H]	404
C-H	[CH2]C1(C(C)(CBr)C(SC)B(O)O)COc2nsnc21 + [H]	421
C-H	CSC(B(O)O)C(C)(CBr)C1(C)[CH]Oc2nsnc21 + [H]	399